## Bond dissociation enthalpy by substituent (calculated, isolated molecules, 298.15 K, machine-learned potential, ±0.02 eV)

substituent: molecule; product; bond dissociation enthalpy (eV)
allyl: C=CCC(N)CC=O; C=CCC(N)[CH]C=O + [H]; 3.939
methylsulfonyl: CS(=O)(=O)C(N)CC=O; CS(=O)(=O)C(N)[CH]C=O + [H]; 4.001
cyanomethyl: N#CCC(N)CC=O; N#CCC(N)[CH]C=O + [H]; 4.002
H: NCCC=O; NC[CH]C=O + [H]; 4.008
carboxymethyl: NC(CC=O)CC(=O)O; NC([CH]C=O)CC(=O)O + [H]; 4.022
hydroxy: NC(O)CC=O; NC(O)[CH]C=O + [H]; 4.062
phenyl: NC(CC=O)c1ccccc1; NC([CH]C=O)c1ccccc1 + [H]; 4.066
4-fluorophenyl: NC(CC=O)c1ccc(F)cc1; NC([CH]C=O)c1ccc(F)cc1 + [H]; 4.067

formyl: CC(CC=O)CCc1ccccc1; CC([CH]C=O)CCc1ccccc1 + [H]; 3.910
acetyl: CC(=O)CC(C)CCc1ccccc1; CC(=O)[CH]C(C)CCc1ccccc1 + [H]; 3.949
dimethylamino: CC(CCc1ccccc1)CN(C)C; CC([CH]N(C)C)CCc1ccccc1 + [H]; 3.963
cyano: CC(CC#N)CCc1ccccc1; CC([CH]C#N)CCc1ccccc1 + [H]; 4.040
acetamido: CC(=O)NCC(C)CCc1ccccc1; CC(=O)N[CH]C(C)CCc1ccccc1 + [H]; 4.046
mercapto: CC(CS)CCc1ccccc1; CC([CH]S)CCc1ccccc1 + [H]; 4.090
methoxy: COCC(C)CCc1ccccc1; CO[CH]C(C)CCc1ccccc1 + [H]; 4.117
tert-butyl: CC(CCc1ccccc1)CC(C)(C)C; CC([CH]C(C)(C)C)CCc1ccccc1 + [H]; 4.221
chloro: CC(CCl)CCc1ccccc1; CC([CH]Cl)CCc1ccccc1 + [H]; 4.232
benzyl: CC(CCc1ccccc1)CCc1ccccc1; CC([CH]Cc1ccccc1)CCc1ccccc1 + [H]; 4.263
trifluoromethyl: CC(CCc1ccccc1)CC(F)(F)F; CC([CH]C(F)(F)F)CCc1ccccc1 + [H]; 4.355
H: CC(C)CCc1ccccc1; [CH2]C(C)CCc1ccccc1 + [H]; 4.402

methylthio: C=CC(CC)OC(=O)CSC; C=CC(CC)O[C]=O + [CH2]SC; 3.656
ethyl: C=CC(CC)OC(=O)CCC; C=CC(CC)O[C]=O + [CH2]CC; 4.023
allyl: C=CCCC(=O)OC(C=C)CC; [CH2]CC=C + C=CC(CC)O[C]=O; 4.024
isopropyl: C=CC(CC)OC(=O)CC(C)C; C=CC(CC)O[C]=O + [CH2]C(C)C; 4.039
H: C=CC(CC)OC(C)=O; C=CC(CC)O[C]=O + [CH3]; 4.047
cyanomethyl: C=CC(CC)OC(=O)CCC#N; C=CC(CC)O[C]=O + [CH2]CC#N; 4.064